Computed enthalpies of isomers (isolated molecules, 298.15 K)

C11H10N2OS (±3 kJ/mol):

isomer,ΔH relative to the lowest isomer listed (kJ/mol)
CC(=O)Nc1nc(-c2ccccc2)cs1,22
CC(=O)Nc1csc(-c2ccccc2)n1,19
NC(=O)c1nc(Cc2ccccc2)cs1,18
NC(=O)c1csc(Cc2ccccc2)n1,16
CSc1ccc2ccc(C(N)=O)cc2n1,0

C13H20 (±1 kJ/mol):

isomer,ΔH relative to the lowest isomer listed (kJ/mol)
C=C(C)[C@H]1CCC=C[C@H]1C1CCC1,5
C=C(C)[C@H]1CCC=C[C@@H]1C1CCC1,0

C12H14F3NO2 (±3 kJ/mol):

isomer,ΔH relative to the lowest isomer listed (kJ/mol)
CC(C)(C)c1ccc(/C=N/O)c(OC(F)(F)F)c1,201
COc1cncc(OC2(C(F)(F)F)CCCC2)c1,158
Cc1cccc2c1CCN[C@H]2OCOC(F)(F)F,77
CC(C)(C)c1cc(C(N)=O)ccc1OC(F)(F)F,0

C6H11NO2 (±0.8 kJ/mol):

isomer,ΔH relative to the lowest isomer listed (kJ/mol)
CC(=O)O[C@H]1CC[C@H]1N,7
CC(=O)O[C@H]1CC[C@@H]1N,0

C15H16BN5O3 (±1.4 kJ/mol):

isomer,ΔH relative to the lowest isomer listed (kJ/mol)
OCCCc1cc(/N=C\c2cn[nH]n2)cc2c(B(O)O)ccnc12,28
OCCCc1cc(/N=C/c2cn[nH]n2)cc2c(B(O)O)ccnc12,0

C15H23N5O2S (±1.4 kJ/mol):

isomer,ΔH relative to the lowest isomer listed (kJ/mol)
C[C@H]1CCC[C@@H]([C@@H](CC[C@H]2CNCc3ncnnc32)[N+](=O)[O-])S1,6
C[C@H]1CCC[C@H]([C@@H](CC[C@@H]2CNCc3ncnnc32)[N+](=O)[O-])S1,5
C[C@H]1CCC[C@@H]([C@H](CC[C@@H]2CNCc3ncnnc32)[N+](=O)[O-])S1,3
C[C@H]1CCC[C@H]([C@H](CC[C@H]2CNCc3ncnnc32)[N+](=O)[O-])S1,0

C14H15N (±1 kJ/mol):

isomer,ΔH relative to the lowest isomer listed (kJ/mol)
CC[C@H]1C[C@H]1/C=C\c1ccc(C#N)cc1,9
CC[C@H]1C[C@@H]1/C=C\c1ccc(C#N)cc1,7
CC[C@H]1C[C@H]1/C=C/c1ccc(C#N)cc1,3
CC[C@H]1C[C@@H]1/C=C/c1ccc(C#N)cc1,0

C11H18 (±0.9 kJ/mol):

isomer,ΔH relative to the lowest isomer listed (kJ/mol)
C=C/C(=C/C(C)(C)C)C1CC1,5
C=C/C(=C\C(C)(C)C)C1CC1,0